Proton affinities (computed, gas phase, 298.15 K, ±0.4 kcal/mol)

**CCCC(=O)CN**

| ion formed | atom | proton affinity (kcal/mol) |
| --- | --- | --- |
| CCCC(=O)C[NH3+] | N | 219.0 |

**CCNC(=O)CS**

| ion formed | atom | proton affinity (kcal/mol) |
| --- | --- | --- |
| CCNC(=[OH+])CS | O | 214.0 |

**CCBOC(F)(F)F**

| ion formed | atom | proton affinity (kcal/mol) |
| --- | --- | --- |
| CCB[OH+]C(F)(F)F | O | 161.1 |

**NCc1cccnc1N**

| ion formed | atom | proton affinity (kcal/mol) |
| --- | --- | --- |
| NCc1ccc[nH+]c1N | N | 232.7 |
| Nc1ncccc1C[NH3+] | N | 221.9 |
| NCc1cccnc1[NH3+] | N | 221.1 |